## Geometry, calculated (gas phase, Å, at the energy minimum)

26
C9H14N2O
H 2.15 -1.85 -3.54
C -0.05 -0.46 -1.37
C 1.25 -1.72 -2.95
H 0.12 1.61 -0.90
C 1.12 -0.62 -2.12
H -0.73 3.06 2.81
C -0.82 2.17 2.20
H -1.42 2.44 1.32
C 0.57 1.71 1.77
H 0.65 -0.91 2.36
C 0.60 0.49 0.86
C -0.79 -2.52 -2.36
H -1.32 0.35 2.58
H 1.91 0.12 -2.07
C -1.02 -1.44 -1.51
H 0.04 -1.48 0.97
N 0.05 -0.67 1.58
N 0.32 -2.67 -3.08
H 1.64 0.32 0.56
H -1.54 -3.29 -2.48
C -0.21 0.69 -0.42
O -1.50 1.21 2.98
H 1.16 1.50 2.66
H 1.06 2.54 1.25
H -1.27 0.81 -0.16
H -1.95 -1.38 -0.96

Structure: N[C@H](CCO)Cc1ccncc1